Bonds broken and formed, calculated (gas phase, 298.15 K, bond dissociation enthalpies in kJ/mol, machine-learned potential, ±3 kJ/mol)

COP(=O)(OC)OCC=CCS(C)(=O)=O + ClCl (chlorine) → COP(=O)(OC)OCCl + CS(=O)(=O)CC=CCl
Broken: C-C in COP(=O)(OC)OCC=CCS(C)(=O)=O 435, Cl-Cl in ClCl (chlorine) 242
Formed: C-Cl in COP(=O)(OC)OCCl 349, C-Cl in CS(=O)(=O)CC=CCl 401
ΔH = 677 - 750 = -73 kJ/mol